Conformers, computed (isolated molecules, atoms numbered as in the SMILES, hydrogens last, machine-learned potential, ±0.1 kcal/mol)

**O=C(/C=C\Cc1ccccc1)OCO**

conformer: shape | relative energy (kcal/mol)
- 1: O1-C2-C3-C4 -12°; C3-C4-C5-C6 108°; C4-C5-C6-C7 -80°; O1-C2-O12-C13 -1°; C2-O12-C13-O14 68°; hydrogen bond O14-H···O1 2.20 Å | 0.00
- 2: O1-C2-C3-C4 -13°; C3-C4-C5-C6 107°; C4-C5-C6-C7 -89°; O1-C2-O12-C13 -2°; C2-O12-C13-O14 68°; hydrogen bond O14-H···O1 2.19 Å | 0.04
- 3: O1-C2-C3-C4 14°; C3-C4-C5-C6 -109°; C4-C5-C6-C7 -96°; O1-C2-O12-C13 -2°; C2-O12-C13-O14 68°; hydrogen bond O14-H···O1 2.21 Å | 0.07
- 4: O1-C2-C3-C4 -9°; C3-C4-C5-C6 108°; C4-C5-C6-C7 103°; O1-C2-O12-C13 2°; C2-O12-C13-O14 -68°; hydrogen bond O14-H···O1 2.19 Å | 0.07
- 5: O1-C2-C3-C4 -12°; C3-C4-C5-C6 106°; C4-C5-C6-C7 92°; O1-C2-O12-C13 1°; C2-O12-C13-O14 -176° | 3.61

**O=C(/C=C/Cc1ccccc1)OCOC(F)(F)F**

- 1: O1-C2-C3-C4 0°; C3-C4-C5-C6 0°; C4-C5-C6-C7 89°; O1-C2-O12-C13 2°; C2-O12-C13-O14 82° | 0.00
- 2: O1-C2-C3-C4 176°; C3-C4-C5-C6 1°; C4-C5-C6-C7 88°; O1-C2-O12-C13 -5°; C2-O12-C13-O14 -82° | 0.39
- 3: O1-C2-C3-C4 -172°; C3-C4-C5-C6 3°; C4-C5-C6-C7 89°; O1-C2-O12-C13 6°; C2-O12-C13-O14 84° | 0.41
- 4: O1-C2-C3-C4 -1°; C3-C4-C5-C6 117°; C4-C5-C6-C7 111°; O1-C2-O12-C13 2°; C2-O12-C13-O14 81° | 0.59
- 5: O1-C2-C3-C4 175°; C3-C4-C5-C6 121°; C4-C5-C6-C7 -65°; O1-C2-O12-C13 -6°; C2-O12-C13-O14 -82° | 0.74